Geometry of C=C/C=C(/CC(C)=O)C(=O)CC(C)=O, C11H14O3, calculated (gas phase, Å, at the energy minimum):

28
C=C/C=C(/CC(C)=O)C(=O)CC(C)=O C11H14O3
C -0.307 -3.921 -0.197
C -0.451 -2.592 -0.103
C 0.513 -1.684 -0.700
C 0.501 -0.338 -0.690
C 1.509 0.465 -1.455
C 2.249 1.445 -0.562
C 3.238 2.353 -1.241
O 2.035 1.498 0.629
C -0.519 0.507 -0.002
O -0.949 1.497 -0.562
C -0.939 0.180 1.424
C -2.448 0.020 1.537
C -3.265 1.278 1.561
O -2.945 -1.084 1.600
H 0.535 -4.358 -0.718
H -1.028 -4.594 0.243
H -1.316 -2.195 0.412
H 1.311 -2.165 -1.258
H 1.018 1.043 -2.242
H 2.236 -0.185 -1.944
H 3.938 1.774 -1.844
H 3.774 2.937 -0.501
H 2.703 3.020 -1.918
H -0.610 1.036 2.014
H -0.447 -0.715 1.788
H -4.322 1.038 1.518
H -2.969 1.916 0.729
H -3.044 1.823 2.480

Rotational constants (GHz): 0.862, 0.483, 0.342